Dissociation curves, computed (gas phase, molecules kept rigid in the shapes that they have in contact, zero with the same shapes far apart, from a machine-learned potential, ±0.4 kJ/mol)

CS(=O)(=O)C[SiH3] and phenol, Oc1ccccc1, O···H

| distance (Å) | interaction energy (kJ/mol) |
| --- | --- |
| 1.48 | -13 |
| 1.68 | -30 |
| 1.88 | -33 |
| 2.08 | -32 |
| 2.28 | -28 |
| 2.58 | -22 |
| 2.88 | -17 |
| 3.38 | -11 |
| 3.88 | -8 |
| 4.88 | -4 |
| 5.88 | -2 |
| 7.88 | -1 |

NCNC(N)=O and ethylene oxide, C1CO1, H···O

| distance (Å) | interaction energy (kJ/mol) |
| --- | --- |
| 1.68 | -21 |
| 1.88 | -36 |
| 2.08 | -39 |
| 2.28 | -37 |
| 2.48 | -33 |
| 2.78 | -26 |
| 3.08 | -21 |
| 3.58 | -13 |
| 4.08 | -9 |
| 5.08 | -4 |
| 6.08 | -2 |
| 8.08 | -1 |

OCO[SiH3] and methylamine, CN, H···N

| distance (Å) | interaction energy (kJ/mol) |
| --- | --- |
| 1.43 | -16 |
| 1.63 | -40 |
| 1.83 | -45 |
| 2.03 | -42 |
| 2.23 | -37 |
| 2.53 | -28 |
| 2.83 | -20 |
| 3.33 | -12 |
| 3.83 | -7 |
| 4.83 | -3 |
| 5.83 | -2 |
| 7.83 | -1 |

N/N=C/O and water, O, H···O

| distance (Å) | interaction energy (kJ/mol) |
| --- | --- |
| 1.41 | -16 |
| 1.61 | -43 |
| 1.81 | -49 |
| 2.01 | -45 |
| 2.21 | -39 |
| 2.51 | -29 |
| 2.81 | -21 |
| 3.31 | -11 |
| 3.81 | -6 |
| 4.81 | -2 |
| 5.81 | -1 |
| 7.81 | 0 |

2-hydroxypyridine, Oc1ccccn1 and acrolein, C=CC=O, H···O

| distance (Å) | interaction energy (kJ/mol) |
| --- | --- |
| 1.44 | -9 |
| 1.64 | -32 |
| 1.84 | -36 |
| 2.04 | -34 |
| 2.24 | -29 |
| 2.54 | -21 |
| 2.84 | -15 |
| 3.34 | -9 |
| 3.84 | -5 |
| 4.84 | -2 |
| 5.84 | -1 |
| 7.84 | 0 |

[SiH3]C/C=C/S and acetaldehyde, CC=O, Si···O

| distance (Å) | interaction energy (kJ/mol) |
| --- | --- |
| 3.23 | -15 |
| 3.43 | -19 |
| 3.63 | -20 |
| 3.83 | -20 |
| 4.03 | -18 |
| 4.33 | -15 |
| 4.63 | -13 |
| 5.13 | -9 |
| 5.63 | -6 |
| 6.63 | -3 |
| 7.63 | -2 |
| 9.63 | -1 |